# Bond lengths and angles (computed, isolated molecules, atoms numbered as in the SMILES, hydrogens last)

## C[C@@H]1[C@@H](N)C[C@H]2[C@@H](O)NCO[C@@]12CO

{"bond": "C1-C2", "length_angstrom": 1.520}
{"bond": "C2-C3", "length_angstrom": 1.531}
{"bond": "C3-N4", "length_angstrom": 1.456}
{"bond": "C3-C5", "length_angstrom": 1.525}
{"bond": "C5-C6", "length_angstrom": 1.524}
{"bond": "C6-C7", "length_angstrom": 1.521}
{"bond": "C7-O8", "length_angstrom": 1.408}
{"bond": "C7-N9", "length_angstrom": 1.453}
{"bond": "N9-C10", "length_angstrom": 1.437}
{"bond": "C10-O11", "length_angstrom": 1.427}
{"bond": "O11-C12", "length_angstrom": 1.433}
{"bond": "C12-C13", "length_angstrom": 1.517}
{"bond": "C13-O14", "length_angstrom": 1.424}
{"bond": "C12-C2", "length_angstrom": 1.557}
{"bond": "C12-C6", "length_angstrom": 1.558}
{"bond": "C1-H15", "length_angstrom": 1.089}
{"bond": "C1-H16", "length_angstrom": 1.090}
{"bond": "C1-H17", "length_angstrom": 1.089}
{"bond": "C2-H18", "length_angstrom": 1.093}
{"bond": "C3-H19", "length_angstrom": 1.096}
{"bond": "N4-H20", "length_angstrom": 1.012}
{"bond": "N4-H21", "length_angstrom": 1.013}
{"bond": "C5-H22", "length_angstrom": 1.095}
{"bond": "C5-H23", "length_angstrom": 1.088}
{"bond": "C6-H24", "length_angstrom": 1.094}
{"bond": "C7-H25", "length_angstrom": 1.092}
{"bond": "O8-H26", "length_angstrom": 0.961}
{"bond": "N9-H27", "length_angstrom": 1.015}
{"bond": "C10-H28", "length_angstrom": 1.086}
{"bond": "C10-H29", "length_angstrom": 1.089}
{"bond": "C13-H30", "length_angstrom": 1.094}
{"bond": "C13-H31", "length_angstrom": 1.092}
{"bond": "O14-H32", "length_angstrom": 0.958}

{"angle": "C1-C2-C3", "value_degrees": 113.1}
{"angle": "C1-C2-C12", "value_degrees": 118.3}
{"angle": "C3-C2-C12", "value_degrees": 105.8}
{"angle": "C2-C3-N4", "value_degrees": 111.0}
{"angle": "C2-C3-C5", "value_degrees": 103.3}
{"angle": "N4-C3-C5", "value_degrees": 118.1}
{"angle": "C3-C5-C6", "value_degrees": 102.2}
{"angle": "C5-C6-C7", "value_degrees": 115.7}
{"angle": "C5-C6-C12", "value_degrees": 104.2}
{"angle": "C7-C6-C12", "value_degrees": 113.3}
{"angle": "C6-C7-O8", "value_degrees": 107.7}
{"angle": "C6-C7-N9", "value_degrees": 113.1}
{"angle": "O8-C7-N9", "value_degrees": 109.8}
{"angle": "C7-N9-C10", "value_degrees": 109.2}

## C[C@@H]1[C@@H](N)C[C@H]2[C@H](O)NCO[C@@]12CO

{"bond": "C1-C2", "length_angstrom": 1.521}
{"bond": "C2-C3", "length_angstrom": 1.542}
{"bond": "C3-N4", "length_angstrom": 1.455}
{"bond": "C3-C5", "length_angstrom": 1.527}
{"bond": "C5-C6", "length_angstrom": 1.525}
{"bond": "C6-C7", "length_angstrom": 1.525}
{"bond": "C7-O8", "length_angstrom": 1.412}
{"bond": "C7-N9", "length_angstrom": 1.453}
{"bond": "N9-C10", "length_angstrom": 1.438}
{"bond": "C10-O11", "length_angstrom": 1.423}
{"bond": "O11-C12", "length_angstrom": 1.447}
{"bond": "C12-C13", "length_angstrom": 1.523}
{"bond": "C13-O14", "length_angstrom": 1.417}
{"bond": "C12-C2", "length_angstrom": 1.550}
{"bond": "C12-C6", "length_angstrom": 1.542}
{"bond": "C1-H15", "length_angstrom": 1.091}
{"bond": "C1-H16", "length_angstrom": 1.089}
{"bond": "C1-H17", "length_angstrom": 1.087}
{"bond": "C2-H18", "length_angstrom": 1.092}
{"bond": "C3-H19", "length_angstrom": 1.094}
{"bond": "N4-H20", "length_angstrom": 1.013}
{"bond": "N4-H21", "length_angstrom": 1.011}
{"bond": "C5-H22", "length_angstrom": 1.094}
{"bond": "C5-H23", "length_angstrom": 1.091}
{"bond": "C6-H24", "length_angstrom": 1.094}
{"bond": "C7-H25", "length_angstrom": 1.095}
{"bond": "O8-H26", "length_angstrom": 0.961}
{"bond": "N9-H27", "length_angstrom": 1.011}
{"bond": "C10-H28", "length_angstrom": 1.086}
{"bond": "C10-H29", "length_angstrom": 1.091}
{"bond": "C13-H30", "length_angstrom": 1.089}
{"bond": "C13-H31", "length_angstrom": 1.091}
{"bond": "O14-H32", "length_angstrom": 0.962}

{"angle": "C1-C2-C3", "value_degrees": 110.8}
{"angle": "C1-C2-C12", "value_degrees": 116.9}
{"angle": "C3-C2-C12", "value_degrees": 106.0}
{"angle": "C2-C3-N4", "value_degrees": 111.1}
{"angle": "C2-C3-C5", "value_degrees": 105.0}
{"angle": "N4-C3-C5", "value_degrees": 118.0}
{"angle": "C3-C5-C6", "value_degrees": 103.1}
{"angle": "C5-C6-C7", "value_degrees": 112.9}
{"angle": "C5-C6-C12", "value_degrees": 102.9}
{"angle": "C7-C6-C12", "value_degrees": 114.7}
{"angle": "C6-C7-O8", "value_degrees": 107.9}
{"angle": "C6-C7-N9", "value_degrees": 113.6}
{"angle": "O8-C7-N9", "value_degrees": 109.3}
{"angle": "C7-N9-C10", "value_degrees": 112.3}